Computed bonds broken and formed (isolated molecules, 298.15 K, bond dissociation enthalpies in kcal/mol, from a machine-learned potential, ±0.6 kcal/mol):

Cc1ccc(N2C=CC=CC2)cc1 + hydrogen chloride (Cl) -> ClCc1ccc(N2C=CC=CC2)cc1 + hydrogen ([H][H]); broken C-H in Cc1ccc(N2C=CC=CC2)cc1 88.3, Cl-H in hydrogen chloride (Cl) 103.0; formed C-Cl in ClCc1ccc(N2C=CC=CC2)cc1 70.9, H-H in hydrogen ([H][H]) 104.1; ΔH 191.3 - 175.0 = 16.3 kcal/mol

CC(=O)CCOCOC[Si](C)(C)C + hydrogen ([H][H]) -> C[Si](C)(C)COCO + 2-butanone (CCC(C)=O); broken O-C in CC(=O)CCOCOC[Si](C)(C)C 85.2, H-H in hydrogen ([H][H]) 104.1; formed O-H in C[Si](C)(C)COCO 104.8, C-H in 2-butanone (CCC(C)=O) 101.7; ΔH 189.3 - 206.5 = -17.2 kcal/mol